## Conformers (calculated, isolated molecules, atoms numbered as in the SMILES, hydrogens last, from a machine-learned potential, ±0.4 kJ/mol)

### N#C[C@](O)(Cc1ccc(N)cc1)C(F)(F)F

{"conformer": "1", "shape": "C2-C3-O4-H17 -79°; C2-C3-C5-C6 70°; C3-C5-C6-C7 -86°; C8-C9-N10-H22 158°; C2-C3-C13-F14 179°", "relative_energy_kj_per_mol": 0.0}
{"conformer": "2", "shape": "C2-C3-O4-H17 -79°; C2-C3-C5-C6 70°; C3-C5-C6-C7 -86°; C8-C9-N10-H22 -25°; C2-C3-C13-F14 -60°", "relative_energy_kj_per_mol": 0.2}
{"conformer": "3", "shape": "C2-C3-O4-H17 58°; C2-C3-C5-C6 -62°; C3-C5-C6-C7 -99°; C8-C9-N10-H22 157°; C2-C3-C13-F14 50°", "relative_energy_kj_per_mol": 5.8}
{"conformer": "4", "shape": "C2-C3-O4-H17 -167°; C2-C3-C5-C6 170°; C3-C5-C6-C7 -84°; C8-C9-N10-H22 -25°; C2-C3-C13-F14 -51°", "relative_energy_kj_per_mol": 8.0}
{"conformer": "5", "shape": "C2-C3-O4-H17 57°; C2-C3-C5-C6 -176°; C3-C5-C6-C7 -74°; C8-C9-N10-H22 157°; C2-C3-C13-F14 -175°", "relative_energy_kj_per_mol": 11.4}

### N#C[C@](O)(Cc1ccc(N)cc1)C1CCC1

{"conformer": "1", "shape": "C2-C3-O4-H17 -72°; C2-C3-C5-C6 68°; C3-C5-C6-C7 -85°; C8-C9-N10-H22 -157°; C2-C3-C13-C14 -67°", "relative_energy_kj_per_mol": 0.0}
{"conformer": "2", "shape": "C2-C3-O4-H17 -71°; C2-C3-C5-C6 68°; C3-C5-C6-C7 -86°; C8-C9-N10-H22 -26°; C2-C3-C13-C14 -168°", "relative_energy_kj_per_mol": 4.1}
{"conformer": "3", "shape": "C2-C3-O4-H17 -71°; C2-C3-C5-C6 67°; C3-C5-C6-C7 93°; C8-C9-N10-H22 26°; C2-C3-C13-C14 50°", "relative_energy_kj_per_mol": 4.8}
{"conformer": "4", "shape": "C2-C3-O4-H17 -61°; C2-C3-C5-C6 -62°; C3-C5-C6-C7 -98°; C8-C9-N10-H22 156°; C2-C3-C13-C14 -170°", "relative_energy_kj_per_mol": 6.7}
{"conformer": "5", "shape": "C2-C3-O4-H17 -174°; C2-C3-C5-C6 175°; C3-C5-C6-C7 -86°; C8-C9-N10-H22 -25°; C2-C3-C13-C14 53°", "relative_energy_kj_per_mol": 6.8}

### N#C[C@](O)(Cc1ccc(N)cc1)[C@H]1CO1

{"conformer": "1", "shape": "C2-C3-O4-H16 80°; C2-C3-C5-C6 -175°; C3-C5-C6-C7 -78°; C8-C9-N10-H21 -26°; C2-C3-C13-C14 -156°; hydrogen bond O4-H···O15 2.13 Å", "relative_energy_kj_per_mol": 0.0}
{"conformer": "2", "shape": "C2-C3-O4-H16 76°; C2-C3-C5-C6 -65°; C3-C5-C6-C7 -94°; C8-C9-N10-H21 27°; C2-C3-C13-C14 -155°; hydrogen bond O4-H···O15 2.17 Å", "relative_energy_kj_per_mol": 0.6}
{"conformer": "3", "shape": "C2-C3-O4-H16 76°; C2-C3-C5-C6 -65°; C3-C5-C6-C7 -97°; C8-C9-N10-H21 -27°; C2-C3-C13-C14 -155°; hydrogen bond O4-H···O15 2.17 Å", "relative_energy_kj_per_mol": 0.7}
{"conformer": "4", "shape": "C2-C3-O4-H16 -74°; C2-C3-C5-C6 67°; C3-C5-C6-C7 -87°; C8-C9-N10-H21 -26°; C2-C3-C13-C14 -18°", "relative_energy_kj_per_mol": 3.0}
{"conformer": "5", "shape": "C2-C3-O4-H16 75°; C2-C3-C5-C6 56°; C3-C5-C6-C7 -99°; C8-C9-N10-H21 156°; C2-C3-C13-C14 -156°; hydrogen bond O4-H···O15 2.19 Å", "relative_energy_kj_per_mol": 4.9}